**Bond strengths (calculated, gas phase, 298.15 K, some bonds left out, ±1.9 kJ/mol)**

[C-]#[N+]CCC(C)=O:

bond  radicals formed               bond dissociation enthalpy (kJ/mol)
C-H   [C-]#[N+]CCC([CH2])=O + [H]   403
C-H   [C-]#[N+]C[CH]C(C)=O + [H]    395
C-H   [C-]#[N+][CH]CC(C)=O + [H]    393
C-C   [C-]#[N+]CC[C]=O + [CH3]      360
C-C   [C-]#[N+]C[CH2] + C[C]=O      355
C-C   [C-]#[N+][CH2] + [CH2]C(C)=O  331

CCC1C=C(CCl)C1:

bond  radicals formed            bond dissociation enthalpy (kJ/mol)
C-H   CCC1[C]=C(CCl)C1 + [H]     467
C-C   CCC1C=[C]C1 + [CH2]Cl      425
C-H   [CH2]CC1C=C(CCl)C1 + [H]   425
C-H   C[CH]C1C=C(CCl)C1 + [H]    412
C-H   CCC1[CH]C(CCl)=C1 + [H]    388
C-C   [CH3] + [CH2]C1C=C(CCl)C1  373
C-H   CC[C]1C=C(CCl)C1 + [H]     371
C-H   CCC1C=C([CH]Cl)C1 + [H]    351
C-C   [CH2]C + ClCC1=C[CH]C1     335
C-Cl  [CH2]C1=CC(CC)C1 + [Cl]    289

CC(=O)NC(Br)CO:

bond  radicals formed           bond dissociation enthalpy (kJ/mol)
N-H   CC(=O)[N]C(Br)CO + [H]    464
O-H   CC(=O)NC(Br)C[O] + [H]    453
C-N   CC([NH])=O + OC[CH]Br     415
C-H   [CH2]C(=O)NC(Br)CO + [H]  411
C-H   CC(=O)NC(Br)[CH]O + [H]   407
C-N   C[C]=O + [NH]C(Br)CO      406
C-H   CC(=O)N[C](Br)CO + [H]    405
C-C   [CH3] + O=[C]NC(Br)CO     377
C-C   CC(=O)N[CH]Br + [CH2]O    364
C-Br  CC(=O)N[CH]CO + [Br]      280

CC(=O)CCC(=O)Cl:

bond  radicals formed             bond dissociation enthalpy (kJ/mol)
C-H   [CH2]C(=O)CCC(=O)Cl + [H]   404
C-H   CC(=O)C[CH]C(=O)Cl + [H]    396
C-H   CC(=O)[CH]CC(=O)Cl + [H]    394
C-C   [CH2]CC(C)=O + O=[C]Cl      369
C-C   [CH3] + O=[C]CCC(=O)Cl      362
C-Cl  CC(=O)CC[C]=O + [Cl]        356
C-C   C[C]=O + [CH2]CC(=O)Cl      355
C-C   [CH2]C(C)=O + [CH2]C(=O)Cl  340

CP[Si](C)(C)C:

bond  radicals formed          bond dissociation enthalpy (kJ/mol)
C-H   [CH2][Si](C)(C)PC + [H]  419
C-H   [CH2]P[Si](C)(C)C + [H]  400
C-Si  CP[Si](C)C + [CH3]       374
P-H   C[P][Si](C)(C)C + [H]    339
P-Si  C[PH] + C[Si](C)C        310
C-P   [CH3] + C[Si](C)(C)[PH]  296

C=COCC(=C)N(C)C:

bond  radicals formed            bond dissociation enthalpy (kJ/mol)
C-H   [CH]=COCC(=C)N(C)C + [H]   478
C-H   [CH]=C(COC=C)N(C)C + [H]   472
C-H   C=[C]OCC(=C)N(C)C + [H]    459
C-O   [CH]=C + C=C(C[O])N(C)C    421
C-C   [CH2]OC=C + C=[C]N(C)C     395
C-N   C=[C]COC=C + C[N]C         393
C-H   [CH2]N(C)C(=C)COC=C + [H]  379
C-H   C=CO[CH]C(=C)N(C)C + [H]   369
C-N   C=COCC(=C)[N]C + [CH3]     290
C-O   C=C[O] + [CH2]C(=C)N(C)C   226

CC(=O)C=CCCN:

bond  radicals formed          bond dissociation enthalpy (kJ/mol)
C-H   CC(=O)[C]=CCCN + [H]     456
C-H   CC(=O)C=[C]CCN + [H]     449
C-C   [CH]=CC(C)=O + [CH2]CN   426
N-H   CC(=O)C=CCC[NH] + [H]    417
C-H   [CH2]C(=O)C=CCCN + [H]   405
C-C   C[C]=O + [CH]=CCCN       403
C-H   CC(=O)C=CC[CH]N + [H]    383
C-N   [CH2]CC=CC(C)=O + [NH2]  362
C-C   [CH3] + NCCC=C[C]=O      351
C-H   CC(=O)C=C[CH]CN + [H]    350
C-C   [CH2]C=CC(C)=O + [CH2]N  274

CC(=O)N1CCCC1:

bond  radicals formed          bond dissociation enthalpy (kJ/mol)
C-H   CC(=O)N1C[CH]CC1 + [H]   414
C-H   [CH2]C(=O)N1CCCC1 + [H]  412
C-H   CC(=O)N1[CH]CCC1 + [H]   380
C-N   C[C]=O + C1CC[N]C1       378
C-C   [CH3] + O=[C]N1CCCC1     366